Distorted molecules: computed forces (eV/Å, ±0.009) and positions (Å); atoms in the order of the SMILES, hydrogens last

C/N=C(/C)c1ccc(N)cc1

Energy above the relaxed shape: 7.267 eV

atom Fx Fy Fz x y z
C1 -0.934 -4.544 5.916 -0.141 -1.268 2.570
N2 -1.153 4.622 -7.723 -1.175 -0.361 2.553
C3 -2.276 0.003 4.228 -1.188 0.356 1.312
C4 2.949 -4.358 1.057 -2.410 1.450 1.189
C5 -5.720 -12.074 4.569 -0.240 0.284 0.127
C6 3.375 9.936 -2.057 0.384 1.250 -0.351
C7 -1.078 0.180 0.252 1.222 1.218 -1.444
C8 12.162 16.032 -10.918 1.227 -0.092 -1.940
N9 -0.770 0.557 0.335 2.220 -0.193 -3.113
C10 -11.599 -20.159 9.583 0.867 -1.116 -1.557
C11 5.082 8.935 -3.384 -0.130 -1.146 -0.395
H12 1.263 1.782 -0.936 -0.650 -2.350 2.588
H13 1.625 -0.140 -2.162 -0.091 -1.294 3.772
H14 0.117 0.203 -0.214 0.788 -1.206 2.032
H15 -0.146 0.785 0.757 -2.981 1.312 2.078
H16 0.164 2.574 -0.146 -1.837 2.275 0.967
H17 -1.093 -0.146 -1.741 -2.960 1.081 0.390
H18 0.615 -1.124 -0.550 0.151 2.257 0.122
H19 -0.633 -1.761 0.636 1.696 2.144 -1.905
H20 -0.061 1.860 0.546 2.489 -1.161 -3.406
H21 -1.016 -2.116 0.298 2.848 0.644 -3.267
H22 1.226 2.560 -0.016 0.814 -2.217 -1.963
H23 -2.099 -3.610 1.671 -0.611 -1.910 -0.008

C/N=C(\C[C@H]1CO1)S(C)(=O)=O

Energy above the relaxed shape: 11.471 eV

atom Fx Fy Fz x y z
C1 1.209 0.357 -9.652 0.869 -1.134 -1.921
N2 -1.379 -0.028 15.005 0.832 -1.182 -0.673
C3 2.789 1.318 -10.583 0.430 -0.259 0.278
C4 -3.832 -5.254 11.273 0.193 1.306 -0.210
C5 10.866 10.390 -18.162 -1.228 1.372 -0.292
C6 -2.853 -1.997 4.356 -1.706 2.312 -1.585
O7 2.437 4.195 1.355 -1.895 0.753 -1.786
S8 13.123 -7.203 3.560 0.461 -0.394 1.884
C9 -15.025 7.546 10.283 0.888 -2.300 2.111
O10 -11.199 2.259 3.793 -0.717 -0.308 2.458
O11 -1.255 0.700 -2.432 1.581 0.210 2.626
H12 -0.219 0.587 -1.659 0.537 -0.159 -2.220
H13 -2.484 0.306 1.088 1.991 -1.331 -2.360
H14 1.104 1.308 0.780 0.214 -1.963 -2.418
H15 4.964 2.780 -8.021 0.639 1.621 -0.941
H16 -0.178 -0.716 -1.064 0.485 1.945 0.696
H17 -14.126 -7.654 12.235 -1.819 1.027 0.167
H18 1.217 -1.147 -0.839 -2.705 2.807 -1.294
H19 0.347 -2.177 -0.077 -1.125 3.166 -2.051
H20 -2.332 -2.058 -1.679 0.032 -2.743 1.829
H21 16.419 -4.001 -6.765 1.656 -2.456 1.817
H22 0.406 0.491 -2.795 0.835 -2.376 3.321

CP(C)C(=S)Cc1ccc(Cl)cc1

Energy above the relaxed shape: 6.550 eV

atom Fx Fy Fz x y z
C1 11.271 2.074 0.795 -0.344 0.165 2.122
P2 -8.305 2.543 0.005 -1.864 0.264 1.640
C3 -0.750 -3.632 3.101 -2.289 2.219 1.832
C4 3.296 -2.699 1.219 -1.980 0.059 -0.114
S5 -2.609 2.907 -2.391 -2.720 0.890 -1.179
C6 1.697 0.447 -0.769 -1.278 -1.196 -0.618
C7 -14.826 10.247 -5.886 0.356 -1.001 -0.934
C8 12.879 -9.579 4.417 1.197 -1.695 -0.469
C9 -10.390 10.749 -2.352 2.695 -1.565 -0.837
C10 1.436 -6.260 0.338 2.892 -0.233 -1.444
Cl11 -0.914 1.078 0.125 4.582 -0.184 -2.054
C12 2.482 4.238 -2.237 1.794 0.424 -2.002
C13 2.535 -4.653 3.128 0.501 0.210 -1.796
H14 -0.504 -0.156 -0.252 0.207 -0.767 1.959
H15 -1.766 -0.296 -0.793 0.093 0.456 3.135
H16 -1.844 -1.991 1.322 0.419 0.977 1.474
H17 0.765 0.770 -0.178 -3.350 2.199 1.531
H18 0.026 -0.184 -2.698 -2.207 2.424 3.002
H19 0.410 1.281 -0.657 -1.530 2.600 1.210
H20 0.823 0.227 0.085 -1.879 -1.580 -1.461
H21 -0.014 -1.770 1.505 -1.331 -1.890 0.149
H22 -0.210 0.621 -0.194 0.996 -2.613 0.110
H23 6.582 -5.961 2.334 3.346 -2.173 -0.611
H24 0.349 -1.065 0.798 1.989 1.334 -2.646
H25 -2.419 1.063 -0.768 -0.132 0.941 -2.107

CC(=O)O[C@H]1COC(=O)[C@@H]1Cc1ccccc1

Energy above the relaxed shape: 8.907 eV

atom Fx Fy Fz x y z
C1 -7.469 0.633 4.963 -2.894 2.129 2.898
C2 8.100 4.407 -5.964 -2.080 1.764 1.902
O3 -3.116 -4.787 2.117 -1.416 2.736 1.221
O4 0.794 -1.893 -2.543 -1.722 0.517 1.908
C5 0.603 -2.348 5.817 -0.636 0.182 0.755
C6 -19.872 6.652 2.742 -0.243 -1.471 1.017
O7 3.014 -3.665 4.138 -1.206 -2.001 0.044
C8 6.227 5.388 4.890 -1.758 -1.231 -0.835
O9 -5.118 -2.554 -7.426 -2.226 -1.681 -1.742
C10 -4.947 -0.498 2.018 -1.174 0.241 -0.568
C11 -0.160 1.588 -1.483 -0.137 0.682 -1.461
C12 -2.376 -3.789 -4.091 1.148 -0.015 -1.342
C13 -5.843 9.810 2.183 2.248 0.387 -0.760
C14 9.026 -2.680 2.285 3.355 -0.221 -0.687
C15 -8.154 0.999 -4.267 3.513 -1.492 -1.085
C16 7.825 -3.604 3.464 2.305 -1.985 -2.035
C17 -5.890 1.941 -0.042 1.253 -1.272 -2.109
H18 0.792 -1.117 0.155 -3.172 3.214 2.927
H19 -0.148 0.825 -0.765 -2.580 1.668 3.872
H20 1.892 0.954 0.330 -3.943 1.584 2.733
H21 0.360 0.290 -1.369 0.127 0.795 1.226
H22 14.817 -3.121 -1.322 0.611 -1.595 1.026
H23 1.105 -0.331 -3.244 -0.687 -1.576 2.178
H24 1.634 -0.133 -1.055 -2.139 0.852 -0.451
H25 0.678 -0.124 -1.369 -0.652 0.605 -2.395
H26 0.266 0.897 0.129 -0.019 1.726 -1.274
H27 0.895 -3.348 -0.881 2.089 1.575 -0.332
H28 -1.082 -0.383 -0.346 4.255 0.267 -0.219
H29 5.138 -3.102 0.158 4.304 -2.031 -1.157
H30 -0.153 1.407 0.027 2.397 -3.048 -2.389
H31 1.163 1.685 0.749 0.367 -1.808 -2.630